## Conformers of C1C[C@H]2CC[C@@]23CC[C@H]3N1 (calculated, isolated molecules, atoms numbered as in the SMILES, hydrogens last, machine-learned potential, ±0.4 kJ/mol)

conformer: shape | ΔE (kJ/mol)
- 1: differs in other angles | 0.0
- 2: C4 on C3 equatorial; C5 on C6 equatorial; C7 on C6 axial; C8 on C9 axial | 4.1